Calculated geometry (isolated molecules, Å, at the energy minimum)

18
C8H6FNO2
C -1.009 1.197 -0.673
C -1.300 -0.203 1.707
H -0.889 1.756 -1.592
H 3.144 -0.280 -1.747
C -2.213 1.271 0.014
H 1.464 1.336 -1.532
H 0.696 -0.875 1.397
H -3.037 1.868 -0.345
C -2.333 0.563 1.194
C 0.046 0.405 -0.209
F -3.486 0.630 1.874
C 2.254 -0.489 -1.177
O 1.238 -2.410 -0.382
N 2.286 -1.841 -0.647
C 1.284 0.412 -0.994
C -0.112 -0.282 0.998
O 3.403 -2.332 -0.530
H -1.434 -0.725 2.643
SMILES: O=[N+]([O-])/C=C\c1ccc(F)cc1

21
C7H6F4N2OS
C -0.980 2.100 -1.565
N -0.761 -0.027 -2.592
O -0.277 -0.240 0.942
F -1.236 1.763 -3.871
H -1.168 3.159 -1.663
C -0.512 -0.526 -1.387
H -0.708 -0.923 3.440
F 1.995 -3.492 -1.264
F 2.130 -1.535 -0.366
H -1.171 1.176 2.154
C -0.987 1.261 -2.665
H 1.024 -0.717 3.154
F 2.012 -1.719 -2.494
C -0.513 0.307 -0.248
N -0.742 1.610 -0.350
C 1.566 -2.234 -1.351
C 0.080 -0.191 3.276
H 0.148 0.447 4.156
H 0.556 1.397 1.883
C -0.219 0.654 2.066
S -0.235 -2.271 -1.254
SMILES: CCOc1ncc(F)nc1SC(F)(F)F

33
C15H16O2
C -1.088 -3.885 1.877
C 0.913 1.715 -1.417
H -0.269 -1.450 -1.227
C -0.015 1.756 -2.454
H -1.496 2.916 -3.484
H 0.461 4.849 -0.203
H -0.968 -0.017 -0.466
C -1.833 -1.904 3.016
C -1.409 -1.128 1.944
H -0.216 -3.574 -0.062
H -1.540 -0.054 1.971
C -0.664 -3.105 0.804
H 1.821 2.815 0.178
C -1.672 -3.286 2.986
H -0.964 -4.958 1.841
O 2.011 -1.419 0.205
C -0.306 -0.868 -0.304
C -0.614 4.011 -1.861
C 1.079 2.838 -0.608
H 1.678 -1.966 0.922
O 3.028 0.820 -0.812
H 1.691 -0.172 -2.039
H 3.426 0.031 -0.432
H 1.066 0.292 0.889
C 0.320 3.980 -0.830
H -0.137 0.892 -3.095
H -2.004 -3.891 3.818
C 1.700 0.463 -1.145
C -0.820 -1.719 0.824
C -0.781 2.896 -2.674
C 1.096 -0.347 -0.001
H -1.202 4.902 -2.035
H -2.292 -1.432 3.873
SMILES: O[C@H](Cc1ccccc1)[C@H](O)c1ccccc1

33
C15H16O2
C 1.940 1.818 -0.088
H -0.471 -1.887 -2.539
H -0.312 -4.619 1.570
C 0.337 2.902 1.331
H 3.598 3.018 -0.724
H -3.149 0.187 0.537
C 0.338 -3.639 -1.604
H 0.970 -5.320 -0.426
H -1.661 -2.540 1.513
H 0.736 4.958 1.801
H -2.481 -0.742 -1.487
C -0.980 0.435 -0.558
H 2.824 5.042 0.475
C -0.070 0.502 0.667
H -0.569 2.864 1.924
C -1.094 -2.849 0.647
C 2.681 2.991 -0.152
C 0.384 -4.412 -0.448
H -0.363 0.395 -1.463
C 2.248 4.129 0.524
C 0.758 1.756 0.655
H 0.578 -0.376 0.665
C -1.910 -0.779 -0.552
H -0.689 0.460 1.563
C -1.139 -2.070 -0.505
O -2.793 -0.707 0.548
H -1.337 2.351 -0.465
C -0.336 -4.016 0.673
H 2.282 0.934 -0.612
C 1.075 4.081 1.266
C -0.424 -2.477 -1.631
H 0.885 -3.944 -2.484
O -1.856 1.555 -0.619
SMILES: O[C@@H](Cc1ccccc1)[C@H](O)c1ccccc1

17
C5H7NO4
N -1.705 -0.757 -2.801
C 1.629 0.173 1.649
H 2.727 -0.105 3.437
H -0.485 0.918 -2.564
O 0.345 0.026 1.193
O -2.774 -1.275 -2.518
H 1.040 0.419 3.674
H 0.988 0.658 -0.679
C 1.706 -0.213 3.091
O -0.898 -1.186 -3.607
C 0.122 0.324 -0.127
H -2.221 1.155 -2.195
C -1.099 0.195 -0.634
O 2.530 0.558 0.962
C -1.357 0.508 -2.066
H -1.921 -0.155 -0.026
H 1.374 -1.242 3.209
SMILES: CC(=O)O/C=C/C[N+](=O)[O-]

17
C5H7NO4
O -1.310 -2.663 -0.519
H -0.244 2.717 1.099
N 1.652 2.008 1.528
H -1.175 -1.338 1.312
C -0.767 -1.760 -1.087
H -0.590 0.669 2.593
C -0.369 -1.718 -2.527
O 1.672 2.278 2.718
C -0.688 -0.482 0.872
O -0.414 -0.587 -0.471
H -0.848 -0.871 -3.014
H -0.662 -2.644 -3.008
O 2.631 1.895 0.809
H 0.707 -1.577 -2.600
C -0.364 0.621 1.539
C 0.300 1.796 0.907
H 0.469 1.657 -0.153
SMILES: CC(=O)O/C=C\C[N+](=O)[O-]